# Bond dissociation enthalpies (computed, isolated molecules, 298.15 K, some bonds left out, from a machine-learned potential, ±0.5 kcal/mol)

## C#CCC1C(=O)OCC1c1cccs1

| bond | radicals formed | bond dissociation enthalpy (kcal/mol) |
| --- | --- | --- |
| C-C | C#C[CH2] + O=C1[CH]C(c2cccs2)CO1 | 75.7 |
| C-H | C#CCC1[C](c2cccs2)COC1=O + hydrogen atom, [H] | 84.5 |
| C-H | C#C[CH]C1C(=O)OCC1c1cccs1 + hydrogen atom, [H] | 90.3 |
| C-H | C#CC[C]1C(=O)OCC1c1cccs1 + hydrogen atom, [H] | 93.7 |
| C-H | C#CCC1C(=O)O[CH]C1c1cccs1 + hydrogen atom, [H] | 97.3 |
| C-C | C#CCC1[CH]COC1=O + [c]1cccs1 | 107.8 |
| C-H | C#CCC1C(=O)OCC1c1c[c]cs1 + hydrogen atom, [H] | 115.7 |
| C-H | C#CCC1C(=O)OCC1c1[c]ccs1 + hydrogen atom, [H] | 115.9 |
| C-H | C#CCC1C(=O)OCC1c1cc[c]s1 + hydrogen atom, [H] | 117.8 |
| C-C | [C]#C + [CH2]C1C(=O)OCC1c1cccs1 | 125.7 |
| C-H | [C]#CCC1C(=O)OCC1c1cccs1 + hydrogen atom, [H] | 133.2 |

## CC#CC1C=CC=C1

| bond | radicals formed | bond dissociation enthalpy (kcal/mol) |
| --- | --- | --- |
| C-H | CC#C[C]1C=CC=C1 + hydrogen atom, [H] | 71.7 |
| C-H | [CH2]C#CC1C=CC=C1 + hydrogen atom, [H] | 90.9 |
| C-C | [C]#CC + [CH]1C=CC=C1 | 103.8 |
| C-H | CC#CC1C=[C]C=C1 + hydrogen atom, [H] | 115.4 |
| C-H | CC#CC1[C]=CC=C1 + hydrogen atom, [H] | 117.0 |
| C-C | methyl radical, [CH3] + [C]#CC1C=CC=C1 | 125.6 |

## COCC(CC(=O)O)N=O

| bond | radicals formed | bond dissociation enthalpy (kcal/mol) |
| --- | --- | --- |
| C-N | COC[CH]CC(=O)O + [N]=O | 39.0 |
| C-C | COC[CH]N=O + [CH2]C(=O)O | 55.6 |
| C-C | [CH2]OC + O=N[CH]CC(=O)O | 56.1 |
| C-H | COC[C](CC(=O)O)N=O + hydrogen atom, [H] | 68.2 |
| C-O | methyl radical, [CH3] + [O]CC(CC(=O)O)N=O | 83.2 |
| C-C | [CH2]C(COC)N=O + O=[C]O | 89.9 |
| C-H | CO[CH]C(CC(=O)O)N=O + hydrogen atom, [H] | 91.9 |
| C-H | [CH2]OCC(CC(=O)O)N=O + hydrogen atom, [H] | 97.2 |
| C-O | COCC(C[C]=O)N=O + hydroxyl radical, [OH] | 108.5 |
| O-H | COCC(CC([O])=O)N=O + hydrogen atom, [H] | 110.5 |